Geometry, calculated (isolated molecules, Å, at the energy minimum):

20
C5H10N2O3
C -1.4382 0.4551 0.0139
H -2.4357 0.1560 0.3311
N -0.8594 1.1272 2.2703
H -0.5051 -0.7507 1.5326
C -0.5008 0.2821 1.1884
H -1.4763 1.5156 -0.2516
H -0.2473 0.9804 3.0603
O 2.3448 -2.0244 -0.9977
H 2.3382 0.4469 -0.5499
H 0.4448 1.1036 -1.8816
C -0.9605 -0.3636 -1.1776
C 0.4506 0.0642 -1.5500
H -1.6266 -0.2332 -2.0289
O 0.8747 0.5903 0.7949
C 1.3683 0.0023 -0.3412
O 1.3955 -2.0032 0.9518
H -0.7976 2.0998 2.0003
N 1.7310 -1.4793 -0.0941
H -0.9739 -1.4270 -0.9234
H 0.8733 -0.5419 -2.3477
SMILES: N[C@H]1CCC[C@H]([N+](=O)[O-])O1

20
C5H10N2O3
H 2.1107 0.1524 1.6384
N 0.3166 0.4004 -2.5880
C 0.0438 -0.4734 1.5255
O 0.8176 1.3637 -3.1522
H -0.2030 1.6111 -0.9915
C 0.1141 0.5702 -1.1034
H 2.1787 1.0308 -0.7487
H -1.9785 -2.0288 0.8580
H 1.7643 -0.6918 -0.6685
N -2.2556 -1.0702 1.0240
H 0.9758 1.4586 1.3580
C 1.2031 0.4207 1.0999
C 1.4352 0.3146 -0.4034
H -0.2012 -0.3271 2.5762
H -3.0668 -0.8806 0.4523
C -1.1921 -0.1886 0.6951
H 0.3090 -1.5245 1.3852
O 0.0286 -0.6596 -3.1031
H -1.5274 0.8424 0.8580
O -0.8729 -0.3202 -0.7118
SMILES: N[C@H]1CCC[C@@H]([N+](=O)[O-])O1